Enthalpies of isomers, calculated (isolated molecules, 298.15 K)

C5H10FNO (±0.18 kcal/mol)

| isomer | enthalpy above the lowest of these (kcal/mol) |
| --- | --- |
| NC/C=C/OCCF | 0.0 |
| NC/C=C\OCCF | 1.9 |

C8H17N (±0.19 kcal/mol)

| isomer | enthalpy above the lowest of these (kcal/mol) |
| --- | --- |
| CN[C@H]1CCCC[C@@H]1C | 0.0 |
| CN[C@H]1CCCC[C@H]1C | 1.1 |

C7H7NO3S (±0.5 kcal/mol)

| isomer | enthalpy above the lowest of these (kcal/mol) |
| --- | --- |
| COC(=O)c1cc(S)cc(O)n1 | 0.0 |
| O=[N+]([O-])c1ccc([C@H](O)S)cc1 | 71.6 |

C15H18N2O (±0.8 kcal/mol)

| isomer | enthalpy above the lowest of these (kcal/mol) |
| --- | --- |
| CC(=O)Nc1ccc2ccc(C(C)(C)C)cc2n1 | 0.0 |
| CC(=O)N[C@@H]1CC[C@@H](c2ccc(C#N)cc2)CC1 | 11.8 |
| CCc1ccn(C(=O)Nc2ccccc2CC)c1 | 18.8 |
| O[C@H](c1cncc2ccccc12)[C@H]1CCCCN1 | 27.1 |
| Cc1cc(N(C)C)ccc1[C@H](O)c1cccnc1 | 42.3 |
| C#CNC(=O)[C@]1(N(C)C)CCc2ccccc2C1 | 69.8 |

C16H16N4O2S2 (±1 kcal/mol)

| isomer | enthalpy above the lowest of these (kcal/mol) |
| --- | --- |
| Cc1cccc2ccc(S(=O)(=O)N[C@H]3NCc4scnc4N3)cc12 | 0.0 |
| O=C(Cc1ccccc1S[C@H](CCO)c1cnc[nH]1)c1cnns1 | 29.2 |

C15H20O (±0.3 kcal/mol)

| isomer | enthalpy above the lowest of these (kcal/mol) |
| --- | --- |
| CC(C)(C)CC(=O)/C=C/Cc1ccccc1 | 0.0 |
| CC(C)(C)CC(=O)/C=C\Cc1ccccc1 | 2.0 |

C12H22O (±0.6 kcal/mol)

| isomer | enthalpy above the lowest of these (kcal/mol) |
| --- | --- |
| CC(=O)[C@@H]1CC[C@@H](C(C)(C)C)CC1 | 0.0 |
| CC(C)[C@H]1CCC(=O)[C@@H](C(C)C)C1 | 1.2 |
| OCC[C@H]1CCC[C@H]2CCC[C@H]2C1 | 11.2 |
| CC[C@H]1OCC[C@H]2CCCCC[C@@H]21 | 11.8 |
| CC(C)(C)C1(C=O)CCCCCC1 | 14.9 |
| C=C[C@H](C[C@@H](C=C)C(C)(C)C)OC | 46.5 |

C3H7F2NO (±0.3 kcal/mol)

| isomer | enthalpy above the lowest of these (kcal/mol) |
| --- | --- |
| C[C@](N)(O)C(F)F | 0.0 |
| N[C@H](O)CC(F)F | 2.8 |
| N[C@H](CO)C(F)F | 8.6 |
| NC(O)(CF)CF | 10.8 |